**Calculated proton affinities (isolated molecules, 298.15 K, ±0.5 kcal/mol)**

**C#CCC(O)C(O)CC(=C)C**

{"ion_formed": "C#CCC(O)C([OH2+])CC(=C)C", "atom": "O", "proton_affinity_kcal_per_mol": 202.2}
{"ion_formed": "C#CCC([OH2+])C(O)CC(=C)C", "atom": "O", "proton_affinity_kcal_per_mol": 200.2}

**NC(=O)c1cccc(OCCl)c1**

{"ion_formed": "NC(=[OH+])c1cccc(OCCl)c1", "atom": "O", "proton_affinity_kcal_per_mol": 212.8}
{"ion_formed": "NC(=O)c1cccc([OH+]CCl)c1", "atom": "O", "proton_affinity_kcal_per_mol": 179.1}

**N#CC(O)C(=O)OCC(F)(F)F**

{"ion_formed": "[NH+]#CC(O)C(=O)OCC(F)(F)F", "atom": "N", "proton_affinity_kcal_per_mol": 182.0}
{"ion_formed": "N#CC(O)C(=[OH+])OCC(F)(F)F", "atom": "O", "proton_affinity_kcal_per_mol": 178.9}
{"ion_formed": "N#CC(O)C(=O)[OH+]CC(F)(F)F", "atom": "O", "proton_affinity_kcal_per_mol": 160.4}